Reaction enthalpies from bond strengths, computed (isolated molecules, 298.15 K, bond dissociation enthalpies in kcal/mol, machine-learned potential, ±0.6 kcal/mol):

O=C(CBr)NCc1ccccc1 + F (hydrogen fluoride) -> Fc1ccccc1 (fluorobenzene) + CNC(=O)CBr
Broken: C-C in O=C(CBr)NCc1ccccc1 96.3, F-H in F (hydrogen fluoride) 136.3
Formed: C-F in Fc1ccccc1 (fluorobenzene) 126.6, C-H in CNC(=O)CBr 93.9
ΔH = 232.6 - 220.5 = 12.1 kcal/mol